Bond strengths (computed, gas phase, 298.15 K, machine-learned potential, ±0.6 kcal/mol):

COC(=O)c1coc(NC(C)=O)n1

bond,radicals formed,bond dissociation enthalpy (kcal/mol)
C-N,COC(=O)c1coc([NH])n1 + C[C]=O (acetyl radical),79.3
C-O,[CH3] (methyl radical) + CC(=O)Nc1nc(C([O])=O)co1,89.0
C-C,COC(=O)c1coc(N[C]=O)n1 + [CH3] (methyl radical),90.8
N-H,COC(=O)c1coc([N]C(C)=O)n1 + [H] (hydrogen atom),96.7
C-H,[CH2]C(=O)Nc1nc(C(=O)OC)co1 + [H] (hydrogen atom),97.9
C-H,[CH2]OC(=O)c1coc(NC(C)=O)n1 + [H] (hydrogen atom),99.3
C-O,C[O] (methoxy radical) + CC(=O)Nc1nc([C]=O)co1,100.5
C-C,CO[C]=O + CC(=O)Nc1n[c]co1,112.4
C-N,COC(=O)c1co[c]n1 + CC([NH])=O,118.7
C-H,COC(=O)c1[c]oc(NC(C)=O)n1 + [H] (hydrogen atom),123.2

O=P(O)(O)OCC(O)c1ccc(Cl)cc1

bond,radicals formed,bond dissociation enthalpy (kcal/mol)
C-C,[CH2]OP(=O)(O)O + O[CH]c1ccc(Cl)cc1,78.3
C-H,O=P(O)(O)OC[C](O)c1ccc(Cl)cc1 + [H] (hydrogen atom),81.4
C-O,O=P(O)(O)OC[CH]c1ccc(Cl)cc1 + [OH] (hydroxyl radical),86.3
C-C,O=P(O)(O)OC[CH]O + Clc1cc[c]cc1,96.5
C-Cl,O=P(O)(O)OCC(O)c1cc[c]cc1 + [Cl] (chlorine atom),96.7
C-O,[O]P(=O)(O)O + [CH2]C(O)c1ccc(Cl)cc1,97.2
C-H,O=P(O)(O)O[CH]C(O)c1ccc(Cl)cc1 + [H] (hydrogen atom),98.5
O-H,[O]C(COP(=O)(O)O)c1ccc(Cl)cc1 + [H] (hydrogen atom),107.5
C-H,O=P(O)(O)OCC(O)c1[c]cc(Cl)cc1 + [H] (hydrogen atom),113.9
O-P,O=[P](O)O + [O]CC(O)c1ccc(Cl)cc1,114.5
C-H,O=P(O)(O)OCC(O)c1c[c]c(Cl)cc1 + [H] (hydrogen atom),114.5
O-H,[O]P(=O)(O)OCC(O)c1ccc(Cl)cc1 + [H] (hydrogen atom),116.2
O-P,O=[P](O)OCC(O)c1ccc(Cl)cc1 + [OH] (hydroxyl radical),124.8

C=CCNc1cccc(C#N)c1

bond,radicals formed,bond dissociation enthalpy (kcal/mol)
C-N,[CH2]C=C (allyl radical) + N#Cc1cccc([NH])c1,60.7
C-H,C=C[CH]Nc1cccc(C#N)c1 + [H] (hydrogen atom),78.0
N-H,C=CC[N]c1cccc(C#N)c1 + [H] (hydrogen atom),91.0
C-C,[CH]=C (vinyl radical) + [CH2]Nc1cccc(C#N)c1,92.0
C-N,C=CC[NH] + N#Cc1c[c]ccc1,102.4
C-H,C=[C]CNc1cccc(C#N)c1 + [H] (hydrogen atom),108.5
C-H,[CH]=CCNc1cccc(C#N)c1 + [H] (hydrogen atom),111.6
C-H,C=CCNc1[c]ccc(C#N)c1 + [H] (hydrogen atom),113.0
C-H,C=CCNc1c[c]cc(C#N)c1 + [H] (hydrogen atom),113.1
C-H,C=CCNc1[c]c(C#N)ccc1 + [H] (hydrogen atom),114.4
C-H,C=CCNc1cc[c]c(C#N)c1 + [H] (hydrogen atom),115.6
C-C,C=CCNc1c[c]ccc1 + [C]#N,134.2

CC(=O)Oc1csc(O)n1

bond,radicals formed,bond dissociation enthalpy (kcal/mol)
C-O,C[C]=O (acetyl radical) + [O]c1csc(O)n1,67.4
O-H,CC(=O)Oc1csc([O])n1 + [H] (hydrogen atom),78.3
C-C,[CH3] (methyl radical) + O=[C]Oc1csc(O)n1,94.6
C-H,[CH2]C(=O)Oc1csc(O)n1 + [H] (hydrogen atom),98.1
C-O,CC([O])=O + Oc1n[c]cs1,102.3
C-O,CC(=O)Oc1cs[c]n1 + [OH] (hydroxyl radical),113.8
C-H,CC(=O)Oc1[c]sc(O)n1 + [H] (hydrogen atom),118.9